# Conformers (calculated, gas phase, atoms numbered as in the SMILES, hydrogens last, machine-learned potential, ±0.4 kJ/mol)

## O=[N+]([O-])[C@@H]1CC[C@@H]1C1CCC1

conformer,shape,ΔE (kJ/mol)
1,O1-N2-C4-C5 14°; C6-C7-C8-C9 -178°,0.00
2,O1-N2-C4-C5 20°; C6-C7-C8-C9 179°,2.16
3,O1-N2-C4-C5 175°; C6-C7-C8-C9 -37°,3.00
4,O1-N2-C4-C5 -169°; C6-C7-C8-C9 -42°,4.12
5,O1-N2-C4-C5 -165°; C6-C7-C8-C9 -167°,11.30

## O=[N+]([O-])[C@@H]1CC[C@H]1C1CCC1

conformer,shape,ΔE (kJ/mol)
1,O1-N2-C4-C5 -135°; C6-C7-C8-C9 178°,0.00
2,O1-N2-C4-C5 47°; C6-C7-C8-C9 160°,0.18
3,O1-N2-C4-C5 -133°; C6-C7-C8-C9 -178°,1.54
4,O1-N2-C4-C5 140°; C6-C7-C8-C9 -177°,2.13
5,O1-N2-C4-C5 115°; C6-C7-C8-C9 -175°,4.27

## CN(C)/C=C/C=C/C=C/CCl

conformer,shape,ΔE (kJ/mol)
1,C1-N2-C4-C5 150°; C4-C5-C6-C7 -179°; C6-C7-C8-C9 -178°; C8-C9-C10-Cl11 116°,0.00
2,C1-N2-C4-C5 -9°; C4-C5-C6-C7 179°; C6-C7-C8-C9 180°; C8-C9-C10-Cl11 -4°,4.85
3,C1-N2-C4-C5 -6°; C4-C5-C6-C7 27°; C6-C7-C8-C9 -180°; C8-C9-C10-Cl11 115°,11.69
4,C1-N2-C4-C5 153°; C4-C5-C6-C7 19°; C6-C7-C8-C9 180°; C8-C9-C10-Cl11 114°,14.74
5,C1-N2-C4-C5 -9°; C4-C5-C6-C7 -178°; C6-C7-C8-C9 30°; C8-C9-C10-Cl11 1°,18.30

## CN(C)/C=C/C=C/C=C\CCl

conformer,shape,ΔE (kJ/mol)
1,C1-N2-C4-C5 -9°; C4-C5-C6-C7 179°; C6-C7-C8-C9 179°; C8-C9-C10-Cl11 110°,0.00
2,C1-N2-C4-C5 151°; C4-C5-C6-C7 178°; C6-C7-C8-C9 -38°; C8-C9-C10-Cl11 101°,8.52
3,C1-N2-C4-C5 -6°; C4-C5-C6-C7 26°; C6-C7-C8-C9 180°; C8-C9-C10-Cl11 -103°,11.41
4,C1-N2-C4-C5 150°; C4-C5-C6-C7 -179°; C6-C7-C8-C9 40°; C8-C9-C10-Cl11 133°,12.52
5,C1-N2-C4-C5 150°; C4-C5-C6-C7 178°; C6-C7-C8-C9 -40°; C8-C9-C10-Cl11 -135°,12.66

## CN(C)/C=C/C=C\C=C/CCl

conformer,shape,ΔE (kJ/mol)
1,C1-N2-C4-C5 8°; C4-C5-C6-C7 -180°; C6-C7-C8-C9 179°; C8-C9-C10-Cl11 117°,0.00
2,C1-N2-C4-C5 -152°; C4-C5-C6-C7 178°; C6-C7-C8-C9 -54°; C8-C9-C10-Cl11 126°,3.96
3,C1-N2-C4-C5 9°; C4-C5-C6-C7 179°; C6-C7-C8-C9 -54°; C8-C9-C10-Cl11 127°,4.40
4,C1-N2-C4-C5 8°; C4-C5-C6-C7 -177°; C6-C7-C8-C9 52°; C8-C9-C10-Cl11 128°,7.63

## CN(C)/C=C/C=C\C=C\CCl

conformer,shape,ΔE (kJ/mol)
1,C1-N2-C4-C5 -151°; C4-C5-C6-C7 180°; C6-C7-C8-C9 -179°; C8-C9-C10-Cl11 115°,0.00
2,C1-N2-C4-C5 9°; C4-C5-C6-C7 -179°; C6-C7-C8-C9 -180°; C8-C9-C10-Cl11 -1°,3.64
3,C1-N2-C4-C5 9°; C4-C5-C6-C7 -178°; C6-C7-C8-C9 40°; C8-C9-C10-Cl11 116°,10.85
4,C1-N2-C4-C5 -6°; C4-C5-C6-C7 38°; C6-C7-C8-C9 -171°; C8-C9-C10-Cl11 -113°,11.92
5,C1-N2-C4-C5 151°; C4-C5-C6-C7 -179°; C6-C7-C8-C9 35°; C8-C9-C10-Cl11 -116°,13.47